**Enthalpies of isomers, computed (gas phase, 298.15 K)**

C8H11FO (±0.8 kJ/mol):

isomer,relative enthalpy (kJ/mol)
COC[C@H]1C=C[C@@H](F)C=C1,0
COC[C@H]1C=C[C@H](F)C=C1,0

C13H24O2 (±1 kJ/mol):

isomer,relative enthalpy (kJ/mol)
C[C@@]12CCCC[C@@H]1C[C@@H](CCO)CCO2,17
C[C@@]12CCCC[C@H]1C[C@H](CCO)CCO2,10
C[C@@]12CCCC[C@H]1C[C@@H](CCO)CCO2,8
C[C@@]12CCCC[C@@H]1C[C@H](CCO)CCO2,0

C5H5F2NO (±1.7 kJ/mol):

isomer,relative enthalpy (kJ/mol)
C#C/C(CC(F)F)=N\O,287
N#CC(F)(F)C1COC1,150
CNc1c(F)coc1F,148
O=C/C=C/C=N/C(F)F,84
Cc1ncc(C(F)F)o1,4
Oc1ccc(C(F)F)[nH]1,0

C11H17NO (±1 kJ/mol):

isomer,relative enthalpy (kJ/mol)
CN(C)[C@@H]1CC[C@H](c2ccco2)C1,1
CN(C)[C@@H]1CC[C@@H](c2ccco2)C1,0

C13H10N2O2 (±3 kJ/mol):

isomer,relative enthalpy (kJ/mol)
N#Cc1ccc(/C=C/C=C/C=C/[N+](=O)[O-])cc1,408
c1coc(OCc2ccc3ccnnc3c2)c1,221
O=C(NC#Cc1c[nH]cc1O)c1ccccc1,192
CC(=O)Cc1cc(-c2ccc(C#N)cc2)on1,152
O=C(Oc1ccc2c(c1)CC2)c1ncccn1,151
O=C(O)c1cccc(/C=C/c2cccnn2)c1,91
Nc1ocnc1Oc1ccc2ccccc2c1,73
C=C[C@@H]1C(=O)NC(=O)[C@H]1c1ccc(C#N)cc1,0

C11H16FN5O2SSi (±1.3 kJ/mol):

isomer,relative enthalpy (kJ/mol)
CSc1c(F)cnc2[nH]c(N(O)/C(=N/O)[Si](C)(C)C)nc12,5
CSc1c(F)cnc2[nH]c(N(O)/C(=N\O)[Si](C)(C)C)nc12,0

C7H13ClO2 (±1.9 kJ/mol):

isomer,relative enthalpy (kJ/mol)
COO[C@@H]1CCC[C@@H](Cl)C1,299
C=C(C)C[C@@](O)(CCl)OC,119
OC(O)(CCCl)C1CCC1,98
CC(=O)O[C@@H](CCl)C(C)C,0

C4H8FO4P (±0.8 kJ/mol):

isomer,relative enthalpy (kJ/mol)
COP(=O)(OC)O/C=C/F,5
COP(=O)(OC)O/C=C\F,0